Vibrations (calculated, gas phase, harmonic)

**O/N=C/c1cnccc1OC(F)(F)F, C7H5F3N2O2**

Vibrational wavenumbers, cm⁻¹: 25, 31, 73, 99, 133, 167, 210, 270, 319, 330, 409, 424, 434, 479, 488, 541, 576, 627, 640, 679, 725, 760, 829, 834, 885, 951, 957, 966, 998, 1004, 1094, 1184, 1226, 1230, 1249, 1266, 1286, 1300, 1315, 1351, 1444, 1455, 1530, 1616, 1644, 1678, 3162, 3186, 3201, 3248, 3839
Zero-point energy: 3.370 eV
Entropy at 298.15 K (vibrations below 60 cm^-1 counted as 60): 461.0 J/(mol K)
Rotational constants (GHz): 0.915, 0.488, 0.337

**O/N=C/c1cncnc1CCCc1ccnc2ncnnc12, C14H13N7O**

Vibrational wavenumbers, cm⁻¹: 9, 24, 48, 58, 77, 92, 133, 144, 162, 177, 186, 241, 267, 302, 324, 346, 368, 405, 409, 426, 464, 477, 488, 497, 518, 549, 552, 580, 594, 635, 699, 703, 722, 742, 774, 830, 855, 863, 869, 894, 922, 925, 938, 971, 971, 986, 996, 1002, 1005, 1009, 1023, 1081, 1099, 1109, 1148, 1161, 1179, 1196, 1217, 1224, 1271, 1273, 1292, 1301, 1308, 1312, 1324, 1358, 1380, 1394, 1404, 1420, 1428, 1461, 1471, 1472, 1484, 1492, 1496, 1509, 1560, 1591, 1604, 1622, 1641, 1678, 3033, 3047, 3062, 3111, 3114, 3126, 3128, 3160, 3164, 3189, 3189, 3206, 3837
Zero-point energy: 7.289 eV
Entropy at 298.15 K (vibrations below 60 cm^-1 counted as 60): 570.2 J/(mol K)
Rotational constants (GHz): 0.449, 0.253, 0.203

**O/N=C/c1cnco1, C4H4N2O2**

Vibrational wavenumbers, cm⁻¹: 106, 147, 169, 374, 412, 420, 449, 651, 680, 826, 850, 861, 937, 946, 970, 1006, 1120, 1155, 1247, 1280, 1289, 1372, 1436, 1538, 1609, 1692, 3147, 3274, 3288, 3842
Zero-point energy: 2.300 eV
Entropy at 298.15 K (vibrations below 60 cm^-1 counted as 60): 343.3 J/(mol K)
Rotational constants (GHz): 8.487, 1.146, 1.009